Computed positions (Å) and forces (kcal/mol/Å, ±0.2), distorted molecules. Atoms in the order of the SMILES, hydrogens last

# C#CC/C(=N/C[C@@H]1CO1)OC

Energy above the relaxed shape: 8.2 kcal/mol

atom,x (Å),y (Å),z (Å),Fx (kcal/mol/Å),Fy (kcal/mol/Å),Fz (kcal/mol/Å)
C1,-1.588,1.993,-3.168,-0.4,0.8,-0.7
C2,-1.175,1.040,-2.560,0.5,-1.0,0.8
C3,-0.671,-0.111,-1.812,-0.8,0.1,0.2
C4,0.099,0.276,-0.571,2.2,-0.8,-1.1
N5,1.297,-0.118,-0.441,-1.9,-1.6,-2.6
C6,1.944,0.187,0.823,37.1,-122.5,-48.5
C7,1.626,-0.863,1.860,0.6,-2.8,-0.3
C8,1.287,-2.238,1.505,0.0,0.3,0.8
O9,0.274,-1.316,1.938,0.2,-0.1,-0.2
O10,-0.503,1.082,0.333,0.8,0.6,1.1
C11,-1.901,0.912,0.545,-0.6,-0.4,0.1
H12,-1.943,2.832,-3.714,0.0,0.0,0.2
H13,0.009,-0.694,-2.428,0.1,-0.1,0.1
H14,-1.507,-0.758,-1.537,0.3,0.3,-0.1
H15,1.695,1.048,1.169,-38.6,129.0,51.0
H16,3.023,0.183,0.664,0.6,-2.2,-0.4
H17,2.081,-0.688,2.829,-0.1,-0.1,0.0
H18,1.232,-2.503,0.458,0.1,0.1,0.1
H19,1.498,-3.038,2.203,-0.2,0.1,-0.2
H20,-2.471,1.108,-0.362,0.1,0.1,0.0
H21,-2.101,-0.092,0.919,0.1,0.2,-0.1
H22,-2.174,1.639,1.301,0.0,0.0,0.1

Bond to hydrogen, length, relaxed length, force on H away from its neighbour:
C1–H12 1.062 1.062 -0.1
C3–H13 1.087 1.087 0.1
C3–H14 1.092 1.092 -0.4
C6–H15 0.961 1.091 144.0
C6–H16 1.091 1.091 0.7
C7–H17 1.085 1.085 -0.1
C8–H18 1.081 1.081 -0.1
C8–H19 1.082 1.082 -0.2
C11–H20 1.089 1.089 0.0
C11–H21 1.090 1.090 -0.2
C11–H22 1.084 1.084 0.1

# C#CC/C=C\C=C/c1ccncc1

Energy above the relaxed shape: 9.5 kcal/mol

atom,x (Å),y (Å),z (Å),Fx (kcal/mol/Å),Fy (kcal/mol/Å),Fz (kcal/mol/Å)
C1,-5.364,0.135,-1.151,132.7,-74.6,77.0
C2,-4.430,-0.392,-0.602,-0.7,0.5,-0.7
C3,-3.275,-1.030,0.033,-0.8,-0.4,0.0
C4,-2.039,-0.906,-0.813,0.2,0.3,0.0
C5,-0.876,-0.345,-0.445,-0.4,0.0,0.1
C6,-0.620,0.321,0.821,-0.3,-0.4,-0.3
C7,0.579,0.737,1.272,0.2,0.4,0.0
C8,1.887,0.520,0.642,0.3,-0.4,-0.3
C9,2.242,-0.667,-0.002,0.2,0.4,0.1
C10,3.511,-0.787,-0.554,-0.6,-0.1,-0.1
N11,4.440,0.171,-0.512,0.1,-0.4,-0.2
C12,4.102,1.299,0.119,-0.5,0.2,0.4
C13,2.865,1.515,0.709,-0.3,-0.2,0.1
H14,-6.091,0.543,-1.573,-131.7,74.0,-76.3
H15,-3.126,-0.605,1.024,0.1,0.1,0.1
H16,-3.503,-2.089,0.180,0.1,0.4,0.1
H17,-2.120,-1.319,-1.810,0.1,0.0,-0.1
H18,-0.070,-0.351,-1.166,0.1,0.0,0.0
H19,-1.478,0.561,1.436,0.1,0.1,-0.1
H20,0.597,1.319,2.185,0.1,0.0,0.2
H21,1.553,-1.499,-0.048,0.1,0.0,0.1
H22,3.796,-1.705,-1.053,0.3,0.1,0.1
H23,4.862,2.068,0.156,0.4,0.2,-0.1
H24,2.659,2.452,1.208,0.0,0.0,0.0

Bond to hydrogen, length, relaxed length, force on H away from its neighbour:
C1–H14 0.934 1.062 169.2
C3–H15 1.089 1.089 0.1
C3–H16 1.093 1.093 -0.4
C4–H17 1.082 1.082 0.1
C5–H18 1.081 1.081 0.1
C6–H19 1.083 1.083 -0.1
C7–H20 1.083 1.083 0.2
C9–H21 1.081 1.081 -0.1
C10–H22 1.083 1.083 -0.1
C12–H23 1.082 1.082 0.4
C13–H24 1.081 1.081 0.0